**Enthalpies of homolysis, computed (isolated molecules, 298.15 K, ±0.02 eV)**

N#Cc1cnccc1[N+](=O)[O-]

bond: radicals formed, enthalpy of homolysis (eV)
- C-C: [C]#N + O=[N+]([O-])c1[c]cncc1, 5.605
- C-H: N#Cc1cnc[c]c1[N+](=O)[O-] + hydrogen atom ([H]), 5.059
- C-H: N#Cc1[c]nccc1[N+](=O)[O-] + hydrogen atom ([H]), 4.761
- C-H: N#Cc1cn[c]cc1[N+](=O)[O-] + hydrogen atom ([H]), 4.739
- C-N: N#Cc1[c]ccnc1 + O=[N+][O-], 2.856

NC(=O)c1ccncc1Br

- C-H: NC(=O)c1[c]cncc1Br + hydrogen atom ([H]), 4.940
- N-H: [NH]C(=O)c1ccncc1Br + hydrogen atom ([H]), 4.847
- C-H: NC(=O)c1c[c]ncc1Br + hydrogen atom ([H]), 4.720
- C-H: NC(=O)c1ccn[c]c1Br + hydrogen atom ([H]), 4.700
- C-N: amino radical ([NH2]) + O=[C]c1ccncc1Br, 4.291
- C-C: N[C]=O + Brc1[c]ccnc1, 4.251
- C-Br: NC(=O)c1[c]cncc1 + bromine atom ([Br]), 3.371

NC(=O)c1ccncc1C1CC1

- N-H: [NH]C(=O)c1ccncc1C1CC1 + hydrogen atom ([H]), 4.882
- C-H: NC(=O)c1[c]cncc1C1CC1 + hydrogen atom ([H]), 4.850
- C-C: NC(=O)c1[c]cncc1 + [CH]1CC1, 4.754
- C-H: NC(=O)c1ccncc1C1[CH]C1 + hydrogen atom ([H]), 4.696
- C-H: NC(=O)c1c[c]ncc1C1CC1 + hydrogen atom ([H]), 4.656
- C-H: NC(=O)c1ccn[c]c1C1CC1 + hydrogen atom ([H]), 4.583
- C-N: amino radical ([NH2]) + O=[C]c1ccncc1C1CC1, 4.267
- C-H: NC(=O)c1ccncc1[C]1CC1 + hydrogen atom ([H]), 4.209
- C-C: N[C]=O + [c]1ccncc1C1CC1, 4.182

NC(=O)c1ccncc1Cl

- C-H: NC(=O)c1[c]cncc1Cl + hydrogen atom ([H]), 4.963
- N-H: [NH]C(=O)c1ccncc1Cl + hydrogen atom ([H]), 4.881
- C-H: NC(=O)c1c[c]ncc1Cl + hydrogen atom ([H]), 4.726
- C-H: NC(=O)c1ccn[c]c1Cl + hydrogen atom ([H]), 4.705
- C-N: amino radical ([NH2]) + O=[C]c1ccncc1Cl, 4.315
- C-C: N[C]=O + Clc1[c]ccnc1, 4.287
- C-Cl: NC(=O)c1[c]cncc1 + chlorine atom ([Cl]), 4.026